Computed conformers (gas phase, atoms numbered as in the SMILES, hydrogens last, from a machine-learned potential, ±0.4 kJ/mol)

C=C/C=C(/C(=O)c1ccncc1)c1ccccc1:

conformer: shape | relative energy (kJ/mol)
1: C1-C2-C3-C4 -176°; C3-C4-C5-O6 27°; C4-C5-C7-C8 -152°; C3-C4-C13-C14 51° | 0.00
2: C1-C2-C3-C4 179°; C3-C4-C5-O6 -147°; C4-C5-C7-C8 -147°; C3-C4-C13-C14 -59° | 1.75

C=C/C=C(\C(=O)c1ccncc1)c1ccccc1:

1: C1-C2-C3-C4 -180°; C3-C4-C5-O6 -49°; C4-C5-C7-C8 163°; C3-C4-C13-C14 145° | 0.00
2: C1-C2-C3-C4 -179°; C3-C4-C5-O6 -53°; C4-C5-C7-C8 164°; C3-C4-C13-C14 -33° | 0.03
3: C1-C2-C3-C4 180°; C3-C4-C5-O6 -102°; C4-C5-C7-C8 -179°; C3-C4-C13-C14 147° | 3.01
4: C1-C2-C3-C4 179°; C3-C4-C5-O6 113°; C4-C5-C7-C8 -9°; C3-C4-C13-C14 152° | 4.93